## Calculated conformers (gas phase, atoms numbered as in the SMILES, hydrogens last, ±0.1 kcal/mol)

### Cc1cnc2c(n1)CCCC[C@]2(F)/C=C\Cl

conformer,shape,relative energy (kcal/mol)
1,C11-C12-C14-C15 70°,0.00
2,C11-C12-C14-C15 -53°,0.88
3,C11-C12-C14-C15 -71°,1.43
4,C11-C12-C14-C15 -151°,2.58
5,C11-C12-C14-C15 63°,3.48

### COc1nc2ccc(C=O)cc2[nH]1

conformer,shape,relative energy (kcal/mol)
1,C1-O2-C3-N4 0°; C7-C8-C9-O10 -180°,0.00
2,C1-O2-C3-N4 -1°; C7-C8-C9-O10 1°,0.69
3,C1-O2-C3-N4 -180°; C7-C8-C9-O10 179°,6.30
4,C1-O2-C3-N4 180°; C7-C8-C9-O10 0°,7.13

### Nc1ccc(/C(O)=C/C(=O)CO)cc1

conformer,shape,relative energy (kcal/mol)
1,H15-N1-C2-C3 158°; C4-C5-C6-O7 -14°; C5-C6-O7-H19 179°; C6-C8-C9-O10 1°; C8-C9-C11-O12 -180°; hydrogen bond O7-H···O10 1.65 Å; hydrogen bond O12-H···O10 1.99 Å,0.00
2,H15-N1-C2-C3 24°; C4-C5-C6-O7 -7°; C5-C6-O7-H19 -180°; C6-C8-C9-O10 -1°; C8-C9-C11-O12 -12°; hydrogen bond O7-H···O10 1.60 Å,2.91
3,H15-N1-C2-C3 24°; C4-C5-C6-O7 -10°; C5-C6-O7-H19 178°; C6-C8-C9-O10 1°; C8-C9-C11-O12 15°; hydrogen bond O7-H···O10 1.60 Å,2.96

### CSc1nc(N(C)c2cc([Si](C)(C)C)nnn2)co1

conformer,shape,relative energy (kcal/mol)
1,C1-S2-C3-N4 0°; N4-C5-N6-C7 1°; C5-N6-C8-C9 178°; C9-C10-Si11-C12 -119°,0.00
2,C1-S2-C3-N4 177°; N4-C5-N6-C7 1°; C5-N6-C8-C9 180°; C9-C10-Si11-C12 0°,0.94
3,C1-S2-C3-N4 -1°; N4-C5-N6-C7 -2°; C5-N6-C8-C9 -179°; C9-C10-Si11-C12 -177°,1.11
4,C1-S2-C3-N4 -1°; N4-C5-N6-C7 -164°; C5-N6-C8-C9 -2°; C9-C10-Si11-C12 1°,1.20

### O=CCC=S

conformer,shape,relative energy (kcal/mol)
1,O1-C2-C3-C4 -6°; C2-C3-C4-S5 -131°,0.00
2,O1-C2-C3-C4 -121°; C2-C3-C4-S5 -85°,0.25
3,O1-C2-C3-C4 131°; C2-C3-C4-S5 -126°,0.91

### Nc1ccc(CC(=O)CC(F)(F)F)cc1

conformer,shape,relative energy (kcal/mol)
1,H16-N1-C2-C3 -26°; C4-C5-C6-C7 -112°; C5-C6-C7-O8 -114°; C6-C7-C9-C10 68°; C7-C9-C10-F11 50°,0.00
2,H16-N1-C2-C3 -26°; C4-C5-C6-C7 68°; C5-C6-C7-O8 -111°; C6-C7-C9-C10 84°; C7-C9-C10-F11 178°,0.19
3,H16-N1-C2-C3 157°; C4-C5-C6-C7 -113°; C5-C6-C7-O8 -121°; C6-C7-C9-C10 176°; C7-C9-C10-F11 -179°,0.83
4,H16-N1-C2-C3 -26°; C4-C5-C6-C7 -107°; C5-C6-C7-O8 -129°; C6-C7-C9-C10 168°; C7-C9-C10-F11 -58°,0.88